# Isomers (calculated, gas phase, 298.15 K)

## C5H8N2O (±0.016 eV)

| isomer | relative enthalpy (eV) |
| --- | --- |
| OCCc1ccn[nH]1 | 0.480 |
| COCc1cnc[nH]1 | 0.521 |
| COCc1cc[nH]n1 | 1.012 |
| OCCc1cnc[nH]1 | 0.000 |
| OCCc1cc[nH]n1 | 0.452 |
| COc1ccc(N)[nH]1 | 0.675 |

## C11H16O2 (±0.01 eV)

| isomer | relative enthalpy (eV) |
| --- | --- |
| CC(=O)C/C=C(\CC(C)=O)C1CC1 | 0.000 |
| CC(=O)C/C=C(/CC(C)=O)C1CC1 | 0.087 |

## C11H11FO2 (±0.01 eV)

| isomer | relative enthalpy (eV) |
| --- | --- |
| O=C[C@H](/C=C/CF)Oc1ccccc1 | 0.000 |
| O=C[C@H](/C=C\CF)Oc1ccccc1 | 0.054 |

## C7H7NOS (±0.02 eV)

| isomer | relative enthalpy (eV) |
| --- | --- |
| CC(=O)c1ccc(S)nc1 | 0.048 |
| CC(=O)c1cccc(S)n1 | 0.000 |
| CC(=O)c1ccncc1S | 0.259 |
| C=Cc1ccc(C(N)=O)s1 | 0.079 |
| CSc1cncc(C=O)c1 | 0.511 |
| CC(=O)c1cnccc1S | 0.151 |
| CSc1ccncc1C=O | 0.551 |
| CSc1cnccc1C=O | 0.646 |
| C#CCc1cc(SC)on1 | 3.362 |
| CC(=O)c1cncc(S)c1 | 0.209 |
| CSc1ccc(C=O)cn1 | 0.320 |
| CSc1cccc(C=O)n1 | 0.315 |

## C16H11NO3 (±0.04 eV)

| isomer | relative enthalpy (eV) |
| --- | --- |
| O=C(O)c1cccc(Oc2cc3ccccc3cn2)c1 | 0.000 |
| O=Cc1conc1CC(=O)c1ccc2ccccc2c1 | 1.962 |

## C5H9FO2 (±0.016 eV)

| isomer | relative enthalpy (eV) |
| --- | --- |
| C=CC(O)(O)CCF | 1.213 |
| OC[C@H](F)C[C@H]1CO1 | 2.078 |
| CC[C@H](F)CC(=O)O | 0.000 |
| CCC[C@H](F)C(=O)O | 0.223 |
| CC(C)(CF)C(=O)O | 0.078 |
| CC[C@H](F)C(=O)OC | 0.647 |

## C7H14O4S (±0.01 eV)

| isomer | relative enthalpy (eV) |
| --- | --- |
| C=C(C)[C@H](O)[C@@H](O)CS(C)(=O)=O | 0.038 |
| C=C(C)[C@H](O)[C@H](O)CS(C)(=O)=O | 0.000 |

## C7H11FO3S (±0.01 eV)

| isomer | relative enthalpy (eV) |
| --- | --- |
| CS(=O)(=O)[C@H]1CC[C@@H](CF)C1=O | 0.001 |
| CS(=O)(=O)[C@H]1CC[C@H](CF)C1=O | 0.000 |